Reaction thermochemistry, calculated (isolated molecules, 298.15 K, machine-learned potential, ±0.03 eV):

reaction: ΔH (eV)
CC#CC1NC1S(C)(=O)=O + chlorine, ClCl = CS(=O)(=O)C1NC1C#CCCl + hydrogen chloride, Cl: -1.013
CC#CC1NC1S(C)(=O)=O + methane, C = propyne, C#CC + CC1NC1S(C)(=O)=O: 0.106
CC#CC1NC1S(C)(=O)=O + methane, C = C#CC1NC1S(C)(=O)=O + ethane, CC: 0.334
CC#CC1NC1S(C)(=O)=O + hydrogen, [H][H] = CC=CC1NC1S(C)(=O)=O: -1.748
CC#CC1NC1S(C)(=O)=O + chlorine, ClCl = CC#CC1NC1(Cl)S(C)(=O)=O + hydrogen chloride, Cl: -1.139
CC#CC1NC1c1ccc(C#N)cc1 + chlorine, ClCl = CC#CC1NC1c1ccc(C#N)c(Cl)c1 + hydrogen chloride, Cl: -1.189
CC#CC1NC1c1ccc(C#N)cc1 + chlorine, ClCl = N#Cc1ccc(C2NC2C#CCCl)cc1 + hydrogen chloride, Cl: -1.025
CC#CC1NC1c1ccc(C#N)cc1 + hydrogen, [H][H] = CC=CC1NC1c1ccc(C#N)cc1: -1.716
CC#CC1NC1c1ccc(C#N)cc1 + nitric acid, O[N+](=O)[O-] = CC#CC1NC1c1ccc(C#N)c([N+](=O)[O-])c1 + water, O: -1.035
CC#CC1NC1c1ccc(C#N)cc1 + chlorine, ClCl = CC#CC1NC1(Cl)c1ccc(C#N)cc1 + hydrogen chloride, Cl: -1.208
CC#CC1NC1c1ccc(C#N)cc1 + chlorine, ClCl = CC#CC1NC1c1ccc(C#N)cc1Cl + hydrogen chloride, Cl: -1.227
CC#CC1NC1c1ccc(C#N)cc1 + methane, C = propyne, C#CC + CC1NC1c1ccc(C#N)cc1: 0.214
CC#CC1NC1c1ccc(C#N)cc1 + water, O = CC#CC1NC1c1ccc(C(N)=O)cc1: -0.749
CC(=O)C1NC1CF + hydrogen cyanide, C#N = CC(O)(C#N)C1NC1CF: -0.420
CC(=O)C1NC1CF + methane, C = ethane, CC + O=CC1NC1CF: 0.480
CC(=O)C1NC1CF + hydrogen, [H][H] = CC(O)C1NC1CF: -0.602
CC(=O)C1NC1CF + water, O = CC(O)(O)C1NC1CF: -0.228
CC(=O)C1NC1CF + methane, C = CC(=O)C1NC1C + fluoromethane, CF: 0.202
CC(=O)C1NC1CF + hydroxylamine, NO = CC(=NO)C1NC1CF + water, O: -0.396
CC(=O)C1NC1CF + chlorine, ClCl = CC(=O)C1(Cl)NC1CF + hydrogen chloride, Cl: -1.206
CC(=O)C1NC1CF + chlorine, ClCl = CC(=O)C1NC1(Cl)CF + hydrogen chloride, Cl: -1.144